## Conformers of CN[C@@H]1CC[C@@H]2CCCC[C@H]2C1 (calculated, gas phase, atoms numbered as in the SMILES, hydrogens last, ±0.4 kJ/mol)

conformer,shape,ΔE (kJ/mol)
1,C1-N2-C3-C4 -73°; N2 on C3 axial; C7 on C6 equatorial; C10 on C11 equatorial; C5 on C6 equatorial; C12 on C11 equatorial,0.00
2,C1-N2-C3-C4 -167°; N2 on C3 axial; C7 on C6 equatorial; C10 on C11 equatorial; C5 on C6 equatorial; C12 on C11 equatorial,0.02
3,C1-N2-C3-C4 -66°; N2 on C3 axial; C7 on C6 equatorial; C10 on C11 equatorial; C5 on C6 equatorial; C12 on C11 equatorial,3.63
4,C1-N2-C3-C4 -172°; N2 on C3 axial; C7 on C6 equatorial; C10 on C11 equatorial; C5 on C6 equatorial; C12 on C11 equatorial,3.79
5,C1-N2-C3-C4 -173°,23.24